Relaxed molecules: calculated positions (bohr); atoms in the order of the SMILES, hydrogens last

C=CO[C@@H](/C=C\NC(C)=O)CCl

atom x y z
C1 -1.312 2.097 -4.853
C2 -2.493 0.746 -3.099
O3 -2.413 1.412 -0.607
C4 -3.541 -0.376 1.068
C5 -1.965 -2.712 1.408
C6 0.554 -2.860 1.207
N7 2.159 -0.887 0.582
C8 4.724 -1.236 0.342
C9 6.181 1.091 -0.404
O10 5.732 -3.255 0.753
C11 -3.881 0.953 3.579
Cl12 -6.084 3.487 3.364
H13 -0.260 3.778 -4.370
H14 -1.436 1.532 -6.805
H15 -3.574 -0.939 -3.526
H16 -5.404 -0.885 0.331
H17 -2.963 -4.418 1.923
H18 1.541 -4.619 1.515
H19 1.382 0.781 0.102
H20 4.976 2.590 -1.128
H21 7.193 1.785 1.248
H22 7.569 0.569 -1.824
H23 -2.090 1.730 4.217
H24 -4.593 -0.368 4.977

Bonds of each atom but hydrogen, with their lengths:
C1: C2 2.509, H13 2.041, H14 2.036
C2: C1 2.509, O3 2.581, H15 2.047
O3: C2 2.581, C4 2.697
C4: O3 2.697, C5 2.838, C11 2.861, H16 2.067
C5: C4 2.838, C6 2.531, H17 2.042
C6: C5 2.531, N7 2.619, H18 2.040
N7: C6 2.619, C8 2.600, H19 1.902
C8: N7 2.600, C9 2.845, O10 2.294
C9: C8 2.845, H20 2.055, H21 2.058, H22 2.053
O10: C8 2.294
C11: C4 2.861, Cl12 3.365, H23 2.054, H24 2.051
Cl12: C11 3.365

Angles: C1–C2–O3 121°, C2–O3–C4 115°, O3–C4–C5 113°, O3–C4–C11 107°, C5–C4–C11 110°, C4–C5–C6 126°, C5–C6–N7 126°, C6–N7–C8 122°, N7–C8–C9 115°, N7–C8–O10 122°, C9–C8–O10 123°, C4–C11–Cl12 112°

C4 [C@@H]: H16, C5, C11 clockwise seen from O3
C5=C6 Z: C4 and N7 on the same side

C#CC[C@@](O)(CCl)OC

atom x y z
C1 1.918 3.762 3.651
C2 0.900 1.816 3.048
C3 -0.338 -0.525 2.288
C4 -1.017 -0.592 -0.530
O5 -2.027 -3.007 -0.915
C6 -2.934 1.471 -1.122
Cl7 -4.171 1.107 -4.232
O8 1.045 -0.114 -2.110
C9 3.158 -1.726 -1.763
H10 2.822 5.470 4.186
H11 0.878 -2.140 2.687
H12 -2.067 -0.807 3.367
H13 -2.751 -3.015 -2.586
H14 -4.521 1.351 0.169
H15 -2.043 3.313 -1.016
H16 4.385 -1.412 -3.375
H17 2.586 -3.703 -1.709
H18 4.183 -1.247 -0.038

Bonds of each atom but hydrogen, with their lengths:
C1: C2 2.277, H10 2.005
C2: C1 2.277, C3 2.755
C3: C2 2.755, C4 2.899, H11 2.061, H12 2.057
C4: C3 2.899, O5 2.646, C6 2.878, O8 2.641
O5: C4 2.646, H13 1.821
C6: C4 2.878, Cl7 3.367, H14 2.049, H15 2.049
Cl7: C6 3.367
O8: C4 2.641, C9 2.680
C9: O8 2.680, H16 2.050, H17 2.059, H18 2.063

Angles: C1–C2–C3 179°, C2–C3–C4 113°, C3–C4–O5 105°, C3–C4–C6 110°, C3–C4–O8 113°, O5–C4–C6 112°, O5–C4–O8 112°, C6–C4–O8 106°, C4–C6–Cl7 111°, C4–O8–C9 115°

CC(C)=CCc1ccccc1

atom x y z
C1 -5.956 2.318 -1.602
C2 -3.558 2.386 -0.090
C3 -3.935 2.818 2.687
C4 -1.314 2.072 -1.216
C5 1.246 2.085 -0.002
C6 2.535 -0.463 -0.107
C7 5.009 -0.693 -0.977
C8 6.211 -3.032 -1.026
C9 4.945 -5.178 -0.200
C10 2.472 -4.970 0.667
C11 1.277 -2.633 0.706
H12 -7.208 0.824 -0.923
H13 -5.584 1.995 -3.598
H14 -6.989 4.094 -1.411
H15 -4.870 4.629 3.006
H16 -5.176 1.365 3.466
H17 -2.185 2.802 3.759
H18 -1.311 1.735 -3.240
H19 2.447 3.461 -0.962
H20 1.120 2.694 1.962
H21 6.004 0.975 -1.619
H22 8.131 -3.172 -1.712
H23 5.872 -6.998 -0.238
H24 1.471 -6.634 1.309
H25 -0.657 -2.482 1.357

Bonds of each atom but hydrogen, with their lengths:
C1: C2 2.836, H12 2.064, H13 2.056, H14 2.063
C2: C1 2.836, C3 2.836, C4 2.530
C3: C2 2.836, H15 2.063, H16 2.064, H17 2.052
C4: C2 2.530, C5 2.833, H18 2.052
C5: C4 2.833, C6 2.857, H19 2.063, H20 2.060
C6: C5 2.857, C7 2.633, C11 2.637
C7: C6 2.633, C8 2.630, H21 2.046
C8: C7 2.630, C9 2.625, H22 2.044
C9: C8 2.625, C10 2.629, H23 2.043
C10: C9 2.629, C11 2.625, H24 2.045
C11: C6 2.637, C10 2.625, H25 2.046

Angles: C1–C2–C3 114°, C1–C2–C4 121°, C3–C2–C4 125°, C2–C4–C5 128°, C4–C5–C6 113°, C5–C6–C7 121°, C5–C6–C11 120°, C7–C6–C11 119°, C6–C7–C8 121°, C7–C8–C9 120°, C8–C9–C10 120°, C9–C10–C11 120°, C6–C11–C10 121°

Cc1ccc(CC[C@@H](Cl)C(F)F)cc1

atom x y z
C1 1.890 3.277 6.903
C2 1.485 1.550 4.687
C3 3.297 1.330 2.789
C4 2.947 -0.312 0.765
C5 0.772 -1.784 0.578
C6 0.337 -3.482 -1.663
C7 -1.642 -2.424 -3.488
C8 -0.987 0.184 -4.470
Cl9 1.822 0.129 -6.349
C10 -3.068 1.326 -6.068
F11 -3.807 -0.289 -7.906
F12 -5.109 1.747 -4.565
C13 -1.047 -1.560 2.476
C14 -0.696 0.079 4.493
H15 0.103 4.019 7.602
H16 2.797 2.273 8.459
H17 3.095 4.864 6.395
H18 5.001 2.456 2.891
H19 4.375 -0.445 -0.694
H20 -0.304 -5.334 -1.025
H21 2.112 -3.766 -2.667
H22 -3.457 -2.263 -2.518
H23 -1.896 -3.701 -5.082
H24 -0.608 1.483 -2.917
H25 -2.525 3.104 -6.946
H26 -2.757 -2.680 2.371
H27 -2.133 0.220 5.944

Bonds of each atom but hydrogen, with their lengths:
C1: C2 2.839, H15 2.057, H16 2.062, H17 2.056
C2: C1 2.839, C3 2.633, C14 2.638
C3: C2 2.633, C4 2.630, H18 2.045
C4: C3 2.630, C5 2.633, H19 2.046
C5: C4 2.633, C6 2.845, C13 2.638
C6: C5 2.845, C7 2.892, H20 2.061, H21 2.059
C7: C6 2.892, C8 2.863, H22 2.064, H23 2.058
C8: C7 2.863, Cl9 3.380, C10 2.862, H24 2.060
Cl9: C8 3.380
C10: C8 2.862, F11 2.556, F12 2.569, H25 2.056
F11: C10 2.556
F12: C10 2.569
C13: C5 2.638, C14 2.623, H26 2.047
C14: C2 2.638, C13 2.623, H27 2.047

Angles: C1–C2–C3 121°, C1–C2–C14 121°, C3–C2–C14 118°, C2–C3–C4 121°, C3–C4–C5 121°, C4–C5–C6 121°, C4–C5–C13 118°, C6–C5–C13 121°, C5–C6–C7 113°, C6–C7–C8 113°, C7–C8–Cl9 111°, C7–C8–C10 113°, Cl9–C8–C10 107°, C8–C10–F11 111°, C8–C10–F12 108°, F11–C10–F12 107°, C5–C13–C14 121°, C2–C14–C13 121°

C8 [C@@H]: H24, Cl9, C10 clockwise seen from C7

O=P(O)(O)/C=C\CS

atom x y z
O1 1.711 -2.830 0.415
P2 -0.177 -2.080 -1.463
O3 -2.910 -3.251 -1.119
O4 0.551 -2.924 -4.261
C5 -0.816 1.198 -1.704
C6 -0.689 2.788 0.259
C7 -0.179 2.079 2.942
S8 3.109 2.651 3.770
H9 -2.869 -5.043 -0.814
H10 2.316 -3.342 -4.353
H11 -1.193 1.923 -3.578
H12 -0.938 4.789 -0.097
H13 -1.284 3.268 4.205
H14 -0.609 0.113 3.333
H15 3.975 0.663 2.466

Bonds of each atom but hydrogen, with their lengths:
O1: P2 2.767
P2: O1 2.767, O3 2.993, O4 3.012, C5 3.348
O3: P2 2.993, H9 1.818
O4: P2 3.012, H10 1.816
C5: P2 3.348, C6 2.529, H11 2.044
C6: C5 2.529, C7 2.822, H12 2.048
C7: C6 2.822, S8 3.439, H13 2.057, H14 2.050
S8: C7 3.439, H15 2.530

Angles: O1–P2–O3 116°, O1–P2–O4 113°, O1–P2–C5 116°, O3–P2–O4 103°, O3–P2–C5 103°, O4–P2–C5 105°, P2–C5–C6 123°, C5–C6–C7 126°, C6–C7–S8 111°

C5=C6 Z: P2 and C7 on the same side

O[C@@H](Cl)Oc1ccccc1

atom x y z
O1 -4.268 -4.814 2.401
C2 -3.215 -2.485 2.160
Cl3 -2.918 -0.979 5.242
O4 -0.857 -2.714 1.075
C5 0.248 -0.621 -0.009
C6 -0.742 1.807 0.100
C7 0.541 3.756 -1.125
C8 2.774 3.301 -2.416
C9 3.750 0.858 -2.486
C10 2.496 -1.104 -1.289
H11 -3.114 -5.866 3.335
H12 -4.483 -1.299 1.070
H13 -2.442 2.223 1.145
H14 -0.228 5.647 -1.042
H15 3.753 4.827 -3.353
H16 5.491 0.476 -3.482
H17 3.212 -3.015 -1.329

Bonds of each atom but hydrogen, with their lengths:
O1: C2 2.567, H11 1.820
C2: O1 2.567, Cl3 3.443, O4 2.606, H12 2.050
Cl3: C2 3.443
O4: C2 2.606, C5 2.603
C5: O4 2.603, C6 2.624, C10 2.632
C6: C5 2.624, C7 2.635, H13 2.038
C7: C6 2.635, C8 2.619, H14 2.043
C8: C7 2.619, C9 2.632, H15 2.041
C9: C8 2.632, C10 2.618, H16 2.042
C10: C5 2.632, C9 2.618, H17 2.041

Angles: O1–C2–Cl3 110°, O1–C2–O4 109°, Cl3–C2–O4 109°, C2–O4–C5 119°, O4–C5–C6 125°, O4–C5–C10 115°, C6–C5–C10 121°, C5–C6–C7 119°, C6–C7–C8 121°, C7–C8–C9 119°, C8–C9–C10 120°, C5–C10–C9 120°

C2 [C@@H]: H12, Cl3, O4 clockwise seen from O1

COc1ccc(C(=O)C(=O)N(C)C)cc1

atom x y z
C1 -5.902 7.422 -0.245
O2 -6.306 5.085 -1.489
C3 -4.648 3.201 -1.006
C4 -5.122 0.916 -2.253
C5 -3.540 -1.116 -1.881
C6 -1.450 -0.919 -0.263
C7 0.222 -3.132 0.019
O8 -0.181 -5.149 -1.008
C9 2.487 -2.909 1.801
O10 2.081 -2.407 4.022
N11 4.797 -3.383 0.826
C12 5.265 -4.064 -1.784
C13 6.939 -3.547 2.523
C14 -0.994 1.359 0.968
C15 -2.580 3.425 0.609
H16 -4.083 8.236 -0.769
H17 -5.992 7.196 1.801
H18 -7.413 8.657 -0.867
H19 -6.737 0.799 -3.496
H20 -3.879 -2.893 -2.829
H21 3.718 -3.477 -2.988
H22 6.985 -3.118 -2.410
H23 5.514 -6.101 -1.985
H24 6.348 -2.941 4.389
H25 7.627 -5.489 2.618
H26 8.461 -2.338 1.843
H27 0.579 1.522 2.258
H28 -2.196 5.166 1.595

Bonds of each atom but hydrogen, with their lengths:
C1: O2 2.678, H16 2.061, H17 2.060, H18 2.048
O2: C1 2.678, C3 2.556
C3: O2 2.556, C4 2.646, C15 2.633
C4: C3 2.646, C5 2.602, H19 2.041
C5: C4 2.602, C6 2.650, H20 2.042
C6: C5 2.650, C7 2.788, C14 2.629
C7: C6 2.788, O8 2.299, C9 2.891
O8: C7 2.299
C9: C7 2.891, O10 2.313, N11 2.552
O10: C9 2.313
N11: C9 2.552, C12 2.738, C13 2.738
C12: N11 2.738, H21 2.046, H22 2.060, H23 2.062
C13: N11 2.738, H24 2.049, H25 2.062, H26 2.059
C14: C6 2.629, C15 2.629, H27 2.041
C15: C3 2.633, C14 2.629, H28 2.037

Angles: C1–O2–C3 117°, O2–C3–C4 116°, O2–C3–C15 124°, C4–C3–C15 120°, C3–C4–C5 120°, C4–C5–C6 121°, C5–C6–C7 118°, C5–C6–C14 119°, C7–C6–C14 122°, C6–C7–O8 123°, C6–C7–C9 118°, O8–C7–C9 119°, C7–C9–O10 118°, C7–C9–N11 117°, O10–C9–N11 124°, C9–N11–C12 124°, C9–N11–C13 119°, C12–N11–C13 116°, C6–C14–C15 121°, C3–C15–C14 119°

C/C(C=O)=C\CO

atom x y z
C1 -1.413 2.787 -0.824
C2 -0.321 0.943 1.016
C3 0.050 1.863 3.627
O4 -0.470 3.983 4.314
C5 0.344 -1.465 0.574
C6 0.200 -2.871 -1.871
O7 2.510 -4.134 -2.402
H8 -1.401 2.071 -2.747
H9 -0.362 4.554 -0.750
H10 -3.354 3.238 -0.305
H11 0.858 0.471 4.953
H12 1.111 -2.554 2.137
H13 -0.343 -1.636 -3.427
H14 -1.214 -4.361 -1.733
H15 3.810 -2.882 -2.561

Bonds of each atom but hydrogen, with their lengths:
C1: C2 2.825, H8 2.052, H9 2.057, H10 2.059
C2: C1 2.825, C3 2.793, C5 2.537
C3: C2 2.793, O4 2.288, H11 2.085
O4: C3 2.288
C5: C2 2.537, C6 2.824, H12 2.054
C6: C5 2.824, O7 2.686, H13 2.059, H14 2.059
O7: C6 2.686, H15 1.812

Angles: C1–C2–C3 116°, C1–C2–C5 127°, C3–C2–C5 116°, C2–C3–O4 124°, C2–C5–C6 128°, C5–C6–O7 111°

C2=C5 E: C3 and C6 on opposite sides